Relaxed molecules: calculated positions (Å); atoms in the order of the SMILES, hydrogens last

CC(=O)O[C@H](C=O)CS(C)(=O)=O

Bonds of each atom but hydrogen, with their lengths:
C1: C2 1.492, H13 1.090, H14 1.088, H15 1.084
C2: C1 1.492, O3 1.201, O4 1.358
O3: C2 1.201
O4: C2 1.358, C5 1.422
C5: O4 1.422, C6 1.520, C8 1.523, H16 1.092
C6: C5 1.520, O7 1.203, H17 1.099
O7: C6 1.203
C8: C5 1.523, S9 1.784, H18 1.091, H19 1.087
S9: C8 1.784, C10 1.764, O11 1.436, O12 1.435
C10: S9 1.764, H20 1.088, H21 1.086, H22 1.086
O11: S9 1.436
O12: S9 1.435

Double bonds: C2=O3, C6=O7, S9=O11, S9=O12

C5 [C@H]: H16, C6, C8 anticlockwise seen from O4

atom x y z
C1 2.194 -1.465 -1.858
C2 1.934 -0.861 -0.519
O3 2.623 -0.060 0.053
O4 0.762 -1.315 -0.004
C5 0.330 -0.674 1.190
C6 -0.788 -1.526 1.768
O7 -1.409 -1.170 2.735
C8 -0.130 0.758 0.952
S9 -1.188 0.823 -0.483
C10 -2.053 2.346 -0.273
O11 -2.132 -0.253 -0.370
O12 -0.368 0.938 -1.655
H13 1.505 -1.003 -2.565
H14 1.994 -2.534 -1.840
H15 3.218 -1.267 -2.154
H16 1.148 -0.651 1.913
H17 -0.960 -2.491 1.270
H18 -0.713 1.077 1.817
H19 0.710 1.426 0.780
H20 -2.676 2.454 -1.159
H21 -1.336 3.160 -0.219
H22 -2.668 2.288 0.620

C/N=C\CC1CCC1

Bonds of each atom but hydrogen, with their lengths:
C1: N2 1.460, H9 1.091, H10 1.091, H11 1.085
N2: C1 1.460, C3 1.271
C3: N2 1.271, C4 1.503, H12 1.090
C4: C3 1.503, C5 1.518, H13 1.093, H14 1.090
C5: C4 1.518, C6 1.545, C8 1.545, H15 1.093
C6: C5 1.545, C7 1.545, H16 1.087, H17 1.091
C7: C6 1.545, C8 1.544, H18 1.087, H19 1.088
C8: C5 1.545, C7 1.544, H20 1.091, H21 1.087

Double bond: N2=C3

N2=C3 Z: C1 and C4 on the same side

atom x y z
C1 1.567 -2.460 -0.594
N2 0.559 -2.162 -1.607
C3 0.183 -0.957 -1.754
C4 0.604 0.270 -0.995
C5 -0.564 0.843 -0.212
C6 -1.095 0.062 1.011
C7 -1.331 1.419 1.711
C8 -0.321 2.047 0.726
H9 2.503 -1.936 -0.791
H10 1.225 -2.188 0.406
H11 1.765 -3.527 -0.606
H12 -0.574 -0.786 -2.520
H13 0.957 1.016 -1.712
H14 1.427 0.053 -0.314
H15 -1.394 1.068 -0.887
H16 -1.942 -0.605 0.870
H17 -0.285 -0.488 1.493
H18 -1.116 1.488 2.774
H19 -2.339 1.786 1.528
H20 0.692 2.014 1.130
H21 -0.521 3.044 0.342

CC(=O)O[C@H]1C[C@@H]1/C=C\CC(=O)O

Bonds of each atom but hydrogen, with their lengths:
C1: C2 1.499, H14 1.084, H15 1.087, H16 1.088
C2: C1 1.499, O3 1.205, O4 1.346
O3: C2 1.205
O4: C2 1.346, C5 1.417
C5: O4 1.417, C6 1.485, C7 1.500, H17 1.080
C6: C5 1.485, C7 1.517, H18 1.078, H19 1.080
C7: C5 1.500, C6 1.517, C8 1.488, H20 1.083
C8: C7 1.488, C9 1.335, H21 1.084
C9: C8 1.335, C10 1.495, H22 1.084
C10: C9 1.495, C11 1.506, H23 1.090, H24 1.089
C11: C10 1.506, O12 1.205, O13 1.346
O12: C11 1.205
O13: C11 1.346, H25 0.965

Double bonds: C2=O3, C8=C9, C11=O12

C8=C9 Z: C7 and C10 on the same side

atom x y z
C1 2.190 -0.536 2.889
C2 1.180 -0.193 1.836
O3 0.020 -0.518 1.850
O4 1.742 0.531 0.850
C5 0.883 0.913 -0.210
C6 1.608 1.473 -1.379
C7 0.949 0.110 -1.475
C8 -0.234 -0.023 -2.368
C9 -1.440 -0.486 -2.031
C10 -1.828 -1.019 -0.689
C11 -2.564 -0.019 0.163
O12 -2.472 1.180 0.089
O13 -3.343 -0.629 1.076
H14 1.680 -0.930 3.761
H15 2.778 0.340 3.149
H16 2.869 -1.289 2.495
H17 -0.062 1.330 0.106
H18 2.684 1.504 -1.313
H19 1.139 2.288 -1.910
H20 1.638 -0.725 -1.447
H21 -0.088 0.313 -3.388
H22 -2.213 -0.482 -2.791
H23 -0.953 -1.297 -0.102
H24 -2.450 -1.907 -0.788
H25 -3.711 0.073 1.627

C=C(CO/C=C/c1ccc(Cl)cc1)NC(C)=O

Bonds of each atom but hydrogen, with their lengths:
C1: C2 1.336, H18 1.074, H19 1.080
C2: C1 1.336, C3 1.509, N14 1.396
C3: C2 1.509, O4 1.423, H20 1.089, H21 1.090
O4: C3 1.423, C5 1.360
C5: O4 1.360, C6 1.338, H22 1.080
C6: C5 1.338, C7 1.467, H23 1.080
C7: C6 1.467, C8 1.399, C13 1.399
C8: C7 1.399, C9 1.387, H24 1.081
C9: C8 1.387, C10 1.388, H25 1.080
C10: C9 1.388, Cl11 1.732, C12 1.388
Cl11: C10 1.732
C12: C10 1.388, C13 1.389, H26 1.081
C13: C7 1.399, C12 1.389, H27 1.081
N14: C2 1.396, C15 1.373, H28 1.006
C15: N14 1.373, C16 1.509, O17 1.214
C16: C15 1.509, H29 1.088, H30 1.091, H31 1.085
O17: C15 1.214

Double bonds: C1=C2, C5=C6, C15=O17
Aromatic bonds: C7:C8, C7:C13, C8:C9, C9:C10, C10:C12, C12:C13

C5=C6 E: O4 and C7 on opposite sides

atom x y z
C1 -2.844 -0.090 1.423
C2 -2.003 -1.076 1.097
C3 -0.920 -1.527 2.046
O4 0.271 -1.937 1.384
C5 1.057 -0.961 0.855
C6 0.808 0.353 0.810
C7 1.744 1.317 0.220
C8 3.122 1.088 0.141
C9 3.969 2.009 -0.458
C10 3.443 3.187 -0.971
Cl11 4.497 4.342 -1.716
C12 2.084 3.454 -0.886
C13 1.246 2.520 -0.291
N14 -2.034 -1.851 -0.064
C15 -2.904 -1.737 -1.120
C16 -2.640 -2.713 -2.240
O17 -3.826 -0.948 -1.142
H18 -3.670 0.191 0.796
H19 -2.684 0.425 2.359
H20 -1.246 -2.417 2.582
H21 -0.705 -0.737 2.766
H22 1.955 -1.394 0.439
H23 -0.135 0.745 1.161
H24 3.545 0.189 0.568
H25 5.032 1.825 -0.516
H26 1.689 4.377 -1.286
H27 0.185 2.721 -0.234
H28 -1.256 -2.479 -0.175
H29 -1.579 -2.915 -2.372
H30 -3.144 -3.654 -2.016
H31 -3.055 -2.308 -3.157

C(=C/Cc1ccccc1)/C=C/c1ccncc1

Bonds of each atom but hydrogen, with their lengths:
C1: C2 1.345, C10 1.448, H18 1.085
C2: C1 1.345, C3 1.498, H19 1.084
C3: C2 1.498, C4 1.513, H20 1.092, H21 1.090
C4: C3 1.513, C5 1.396, C9 1.392
C5: C4 1.396, C6 1.390, H22 1.083
C6: C5 1.390, C7 1.392, H23 1.081
C7: C6 1.392, C8 1.389, H24 1.080
C8: C7 1.389, C9 1.392, H25 1.080
C9: C4 1.392, C8 1.392, H26 1.083
C10: C1 1.448, C11 1.347, H27 1.083
C11: C10 1.347, C12 1.462, H28 1.084
C12: C11 1.462, C13 1.395, C17 1.398
C13: C12 1.395, C14 1.390, H29 1.081
C14: C13 1.390, N15 1.335, H30 1.082
N15: C14 1.335, C16 1.337
C16: N15 1.337, C17 1.386, H31 1.082
C17: C12 1.398, C16 1.386, H32 1.081

Double bonds: C1=C2, C10=C11
Aromatic bonds: C4:C5, C4:C9, C5:C6, C6:C7, C7:C8, C8:C9, C12:C13, C12:C17, C13:C14, C14:N15, N15:C16, C16:C17

C1=C2 Z: C10 and C3 on the same side
C10=C11 E: C1 and C12 on opposite sides

atom x y z
C1 1.017 -1.647 0.136
C2 1.717 -1.171 -0.909
C3 1.918 0.268 -1.272
C4 1.254 0.615 -2.586
C5 -0.107 0.369 -2.772
C6 -0.728 0.694 -3.972
C7 0.007 1.266 -5.007
C8 1.363 1.512 -4.832
C9 1.980 1.187 -3.627
C10 0.327 -0.859 1.136
C11 -0.363 -1.422 2.146
C12 -1.085 -0.709 3.198
C13 -1.712 -1.434 4.212
C14 -2.393 -0.761 5.219
N15 -2.495 0.568 5.287
C16 -1.896 1.260 4.312
C17 -1.194 0.683 3.265
H18 0.949 -2.723 0.255
H19 2.163 -1.889 -1.587
H20 2.988 0.470 -1.358
H21 1.538 0.924 -0.489
H22 -0.678 -0.087 -1.973
H23 -1.783 0.498 -4.101
H24 -0.474 1.515 -5.941
H25 1.942 1.954 -5.630
H26 3.037 1.380 -3.495
H27 0.372 0.220 1.057
H28 -0.394 -2.504 2.207
H29 -1.668 -2.514 4.220
H30 -2.879 -1.317 6.010
H31 -1.984 2.337 4.374
H32 -0.742 1.320 2.518

N#CC[C@H]1COC(=O)[C@H]1c1ccc(Cl)cc1

Bonds of each atom but hydrogen, with their lengths:
N1: C2 1.156
C2: N1 1.156, C3 1.462
C3: C2 1.462, C4 1.532, H17 1.092, H18 1.090
C4: C3 1.532, C5 1.525, C9 1.538, H19 1.088
C5: C4 1.525, O6 1.436, H20 1.090, H21 1.087
O6: C5 1.436, C7 1.355
C7: O6 1.355, O8 1.194, C9 1.524
O8: C7 1.194
C9: C4 1.538, C7 1.524, C10 1.504, H22 1.096
C10: C9 1.504, C11 1.393, C16 1.395
C11: C10 1.393, C12 1.392, H23 1.079
C12: C11 1.392, C13 1.386, H24 1.080
C13: C12 1.386, Cl14 1.729, C15 1.389
Cl14: C13 1.729
C15: C13 1.389, C16 1.387, H25 1.079
C16: C10 1.395, C15 1.387, H26 1.084

Double bond: C7=O8
Triple bond: N1#C2
Aromatic bonds: C10:C11, C10:C16, C11:C12, C12:C13, C13:C15, C15:C16

atom x y z
N1 0.073 2.151 -3.908
C2 0.224 1.576 -2.917
C3 0.363 0.817 -1.675
C4 -0.844 -0.102 -1.458
C5 -0.930 -1.187 -2.526
O6 -0.057 -2.233 -2.071
C7 0.108 -2.159 -0.728
O8 0.770 -2.945 -0.121
C9 -0.678 -0.966 -0.197
C10 -0.115 -0.272 1.013
C11 1.224 -0.367 1.384
C12 1.711 0.357 2.468
C13 0.852 1.179 3.181
Cl14 1.455 2.080 4.528
C15 -0.489 1.284 2.835
C16 -0.961 0.555 1.753
H17 1.286 0.235 -1.724
H18 0.464 1.516 -0.845
H19 -1.752 0.497 -1.426
H20 -1.941 -1.586 -2.610
H21 -0.585 -0.868 -3.506
H22 -1.666 -1.367 0.056
H23 1.890 -1.026 0.848
H24 2.748 0.279 2.760
H25 -1.145 1.922 3.406
H26 -2.007 0.632 1.481